Calculated reaction enthalpies from bond strengths (gas phase, 298.15 K, bond dissociation enthalpies in kcal/mol, machine-learned potential, ±0.5 kcal/mol)

Oc1nccnn1 + [H][H] → O + c1cnncn1
Broken: O-C in Oc1nccnn1 118.6, H-H in [H][H] 104.1
Formed: O-H in O 118.6, C-H in c1cnncn1 110.3
ΔH = 222.7 - 228.9 = -6.2 kcal/mol

Oc1nnc[nH]1 + CCl → C + Oc1nnc(Cl)[nH]1
Broken: H-C in Oc1nnc[nH]1 118.3, C-Cl in CCl 83.6
Formed: H-C in C 104.7, C-Cl in Oc1nnc(Cl)[nH]1 99.1
ΔH = 201.9 - 203.8 = -1.9 kcal/mol

Oc1nnn[nH]1 + CCl → COc1nnn[nH]1 + Cl
Broken: O-H in Oc1nnn[nH]1 90.9, C-Cl in CCl 83.6
Formed: O-C in COc1nnn[nH]1 69.2, H-Cl in Cl 103.0
ΔH = 174.5 - 172.2 = 2.3 kcal/mol